**Computed interaction energies (isolated molecules, molecules kept rigid in the shapes that they have in contact, zero with the same shapes far apart, from a machine-learned potential, ±0.4 kJ/mol)**

**ammonia (N) and ethylene glycol (OCCO), N···H**

distance (Å)	energy (kJ/mol)
1.50	-13
1.70	-33
1.90	-37
2.10	-35
2.30	-30
2.60	-22
2.90	-15
3.40	-8
3.90	-4
4.90	-1
5.90	0
7.90	0

**NC(=O)CCCl and tetrahydrofuran (C1CCOC1), H···O**

distance (Å)	energy (kJ/mol)
1.49	-12
1.69	-34
1.89	-38
2.09	-36
2.29	-31
2.59	-23
2.89	-17
3.39	-10
3.89	-6
4.89	-3
5.89	-1
7.89	0